# Deprotonation enthalpies, calculated (isolated molecules, 298.15 K, ±0.4 kcal/mol)

## CC(O)C(N)=O

ion formed	atom	deprotonation enthalpy (kcal/mol)
CC(O)C([NH-])=O	N	350.8
CC([O-])C(N)=O	O	360.1
C[C-](O)C(N)=O	C	375.4

## CCCC(=O)O

ion formed	atom	deprotonation enthalpy (kcal/mol)
CCCC(=O)[O-]	O	346.2
CC[CH-]C(=O)O	C	369.8

## CS(=O)(=O)CNC(=O)C(N)c1ccccc1

ion formed	atom	deprotonation enthalpy (kcal/mol)
CS(=O)(=O)C[N-]C(=O)C(N)c1ccccc1	N	337.9
CS(=O)(=O)CNC(=O)[C-](N)c1ccccc1	C	345.7
[CH2-]S(=O)(=O)CNC(=O)C(N)c1ccccc1	C	360.5
CS(=O)(=O)[CH-]NC(=O)C(N)c1ccccc1	C	362.7